# Calculated conformers (gas phase, atoms numbered as in the SMILES, hydrogens last, ±0.4 kJ/mol)

## C=C(CO/C=C/C(C)C)c1ccc(OC)cc1

| conformer | shape | energy above the lowest (kJ/mol) |
| --- | --- | --- |
| 1 | C1-C2-C3-O4 125°; C2-C3-O4-C5 179°; C3-O4-C5-C6 0°; C5-C6-C7-C8 -121°; C1-C2-C10-C11 -25° | 0.0 |
| 2 | C1-C2-C3-O4 143°; C2-C3-O4-C5 -67°; C3-O4-C5-C6 -5°; C5-C6-C7-C8 -117°; C1-C2-C10-C11 145° | 0.4 |
| 3 | C1-C2-C3-O4 3°; C2-C3-O4-C5 179°; C3-O4-C5-C6 0°; C5-C6-C7-C8 118°; C1-C2-C10-C11 146° | 0.6 |
| 4 | C1-C2-C3-O4 -104°; C2-C3-O4-C5 -179°; C3-O4-C5-C6 0°; C5-C6-C7-C8 121°; C1-C2-C10-C11 -25° | 2.6 |
| 5 | C1-C2-C3-O4 -1°; C2-C3-O4-C5 179°; C3-O4-C5-C6 -1°; C5-C6-C7-C8 -3°; C1-C2-C10-C11 143° | 3.3 |

## C=C(CO/C=C\C(C)C)c1ccc(OC)cc1

| conformer | shape | energy above the lowest (kJ/mol) |
| --- | --- | --- |
| 1 | C1-C2-C3-O4 135°; C2-C3-O4-C5 -63°; C3-O4-C5-C6 146°; C5-C6-C7-C8 120°; C1-C2-C10-C11 -29° | 0.0 |
| 2 | C1-C2-C3-O4 -111°; C2-C3-O4-C5 65°; C3-O4-C5-C6 -155°; C5-C6-C7-C8 110°; C1-C2-C10-C11 -28° | 5.1 |
| 3 | C1-C2-C3-O4 129°; C2-C3-O4-C5 162°; C3-O4-C5-C6 -161°; C5-C6-C7-C8 -132°; C1-C2-C10-C11 152° | 8.9 |
| 4 | C1-C2-C3-O4 -2°; C2-C3-O4-C5 178°; C3-O4-C5-C6 167°; C5-C6-C7-C8 130°; C1-C2-C10-C11 -38° | 10.8 |
| 5 | C1-C2-C3-O4 -3°; C2-C3-O4-C5 178°; C3-O4-C5-C6 170°; C5-C6-C7-C8 132°; C1-C2-C10-C11 138° | 10.9 |